**Effects of one substituent (computed, isolated molecules, 298.15 K, ±0.02 eV)**

Hydration of the carbonyl group with O

substituent,molecule,product,reaction enthalpy (eV)
ethynyl,C#CCC(=O)COP(=O)(OC)OC,C#CCC(O)(O)COP(=O)(OC)OC,-0.470
mercapto,COP(=O)(OC)OCC(=O)CS,COP(=O)(OC)OCC(O)(O)CS,-0.440
H,COP(=O)(OC)OCC(C)=O,COP(=O)(OC)OCC(C)(O)O,-0.421
methylthio,COP(=O)(OC)OCC(=O)CSC,COP(=O)(OC)OCC(O)(O)CSC,-0.412
hydroxymethyl,COP(=O)(OC)OCC(=O)CCO,COP(=O)(OC)OCC(O)(O)CCO,-0.265
bromo,COP(=O)(OC)OCC(=O)CBr,COP(=O)(OC)OCC(O)(O)CBr,-0.511
phenyl,COP(=O)(OC)OCC(=O)Cc1ccccc1,COP(=O)(OC)OCC(O)(O)Cc1ccccc1,-0.370

Proton affinity

substituent,molecule,product,proton affinity (eV)
dimethylamino,CC(=O)c1nc(N(C)C)c[nH]1,CC(=O)c1[nH]cc(N(C)C)[nH+]1,9.779
formyl,CC(=O)c1nc(C=O)c[nH]1,CC(=O)c1[nH]cc(C=O)[nH+]1,9.263
bromo,CC(=O)c1nc(Br)c[nH]1,CC(=O)c1[nH]cc(Br)[nH+]1,9.283
methyl,CC(=O)c1nc(C)c[nH]1,CC(=O)c1[nH]cc(C)[nH+]1,9.662
isopropyl,CC(=O)c1nc(C(C)C)c[nH]1,CC(=O)c1[nH]cc(C(C)C)[nH+]1,9.722
trifluoromethyl,CC(=O)c1nc(C(F)(F)F)c[nH]1,CC(=O)c1[nH]cc(C(F)(F)F)[nH+]1,9.027
methoxycarbonyl,COC(=O)c1c[nH]c(C(C)=O)n1,COC(=O)c1c[nH]c(C(C)=O)[nH+]1,9.519
hydroxy,CC(=O)c1nc(O)c[nH]1,CC(=O)c1[nH]cc(O)[nH+]1,9.351
vinyl,C=Cc1c[nH]c(C(C)=O)n1,C=Cc1c[nH]c(C(C)=O)[nH+]1,9.580
acetyl,CC(=O)c1c[nH]c(C(C)=O)n1,CC(=O)c1c[nH]c(C(C)=O)[nH+]1,9.422
acetoxy,CC(=O)Oc1c[nH]c(C(C)=O)n1,CC(=O)Oc1c[nH]c(C(C)=O)[nH+]1,9.529
carbamoyl,CC(=O)c1nc(C(N)=O)c[nH]1,CC(=O)c1[nH]cc(C(N)=O)[nH+]1,9.350

substituent,molecule,product,proton affinity (eV)
chloro,C=CC(Cl)NC(=O)c1ccccc1,C=CC(Cl)NC(=[OH+])c1ccccc1,9.198
bromo,C=CC(Br)NC(=O)c1ccccc1,C=CC(Br)NC(=[OH+])c1ccccc1,9.189
acetoxy,C=CC(NC(=O)c1ccccc1)OC(C)=O,C=CC(NC(=[OH+])c1ccccc1)OC(C)=O,9.732
methoxy,C=CC(NC(=O)c1ccccc1)OC,C=CC(NC(=[OH+])c1ccccc1)OC,9.610
ethynyl,C#CC(C=C)NC(=O)c1ccccc1,C#CC(C=C)NC(=[OH+])c1ccccc1,9.425
acetamido,C=CC(NC(C)=O)NC(=O)c1ccccc1,C=CC(NC(C)=O)NC(=[OH+])c1ccccc1,9.966
amino,C=CC(N)NC(=O)c1ccccc1,C=CC(N)NC(=[OH+])c1ccccc1,9.782
methylthio,C=CC(NC(=O)c1ccccc1)SC,C=CC(NC(=[OH+])c1ccccc1)SC,9.548
cyano,C=CC(C#N)NC(=O)c1ccccc1,C=CC(C#N)NC(=[OH+])c1ccccc1,9.070
ethyl,C=CC(CC)NC(=O)c1ccccc1,C=CC(CC)NC(=[OH+])c1ccccc1,9.559
H,C=CCNC(=O)c1ccccc1,C=CCNC(=[OH+])c1ccccc1,9.475
formyl,C=CC(C=O)NC(=O)c1ccccc1,C=CC(C=O)NC(=[OH+])c1ccccc1,9.424